A distorted molecule, calculated positions (Å) and forces (kcal/mol/Å, ±0.2). Atoms in the order of the SMILES, hydrogens last

O=C1[C@H](CO)CC[C@H]1c1ccc(Cl)cc1

Energy above the relaxed shape: 9.6 kcal/mol

28
positions, forces
O 1.488 0.822 1.201 -33.1 6.1 -34.8
C 0.618 1.009 0.328 57.0 -4.8 65.5
C 0.652 2.168 -0.609 -8.3 -9.0 -11.5
C 1.137 3.426 0.014 32.2 42.5 -6.2
O 2.542 3.382 0.374 -26.0 -35.6 22.2
C -0.761 2.193 -1.139 -33.7 2.5 -17.5
C -1.160 0.695 -1.152 -37.9 6.4 4.9
C -0.627 0.192 0.183 -0.4 -7.0 -7.1
C -0.432 -1.279 0.344 1.2 -59.0 -7.7
C 0.159 -1.857 1.505 -12.9 33.2 -22.1
C 0.313 -3.220 1.636 -12.8 10.3 -15.0
C -0.164 -4.062 0.641 8.4 -2.2 11.5
Cl 0.027 -5.747 0.817 2.3 -19.1 4.6
C -0.760 -3.593 -0.495 4.2 15.6 -5.1
C -0.854 -2.215 -0.651 -4.9 26.4 9.5
H 1.318 1.874 -1.412 6.9 -0.1 -7.1
H 1.105 4.275 -0.724 -7.4 -18.8 15.7
H 0.506 3.683 0.877 4.1 0.2 -2.1
H 2.594 2.584 0.974 3.0 27.1 -21.1
H -1.459 2.746 -0.473 12.2 -6.2 -3.9
H -0.870 2.657 -2.137 4.9 -5.5 11.5
H -2.269 0.504 -1.218 25.8 8.6 -3.6
H -0.681 0.193 -1.988 3.0 -2.3 -0.8
H -1.277 0.528 1.001 -1.3 3.6 -3.2
H 0.483 -1.151 2.255 4.0 -6.8 5.6
H 0.755 -3.614 2.503 11.7 -12.2 20.6
H -1.083 -4.287 -1.255 -2.6 2.3 -1.6
H -1.327 -1.864 -1.556 0.3 4.0 -1.2

Bond to hydrogen, length, relaxed length, force on H away from its neighbour:
C3–H16 1.084 1.096 9.5
C4–H17 1.125 1.090 -24.3
C4–H18 1.100 1.096 -4.0
O5–H19 1.000 0.964 -34.1
C6–H20 1.112 1.094 -13.1
C6–H21 1.106 1.087 -13.2
C7–H22 1.127 1.088 -26.6
C7–H23 1.086 1.092 3.0
C8–H24 1.098 1.098 -0.5
C10–H25 1.080 1.080 0.6
C11–H26 1.050 1.079 26.5
C14–H27 1.079 1.079 0.4
C15–H28 1.080 1.081 2.2